A relaxed molecule: computed positions (Å); atoms in the order of the SMILES, hydrogens last

# CSNC(=S)Nc1ccc(N)cc1

Angles: C1–S2–N3 102°, S2–N3–C4 127°, N3–C4–S5 118°, N3–C4–N6 113°, S5–C4–N6 129°, C4–N6–C7 132°, N6–C7–C8 116°, N6–C7–C13 125°, C8–C7–C13 119°, C7–C8–C9 121°, C8–C9–C10 120°, C9–C10–N11 121°, C9–C10–C12 118°, N11–C10–C12 121°, C10–C12–C13 122°, C7–C13–C12 120°

C1: at (4.112, 0.325, -0.993)
S2: at (3.027, 0.223, -2.432)
N3: at (2.233, -1.230, -2.171)
C4: at (1.132, -1.441, -1.354)
S5: at (0.615, -3.003, -1.139)
N6: at (0.620, -0.307, -0.847)
C7: at (-0.507, -0.070, -0.032)
C8: at (-0.969, 1.246, 0.009)
C9: at (-2.051, 1.598, 0.798)
C10: at (-2.707, 0.637, 1.567)
N11: at (-3.769, 0.994, 2.405)
C12: at (-2.233, -0.674, 1.531)
C13: at (-1.144, -1.033, 0.746)
H14: at (4.635, 1.277, -1.076)
H15: at (3.533, 0.309, -0.074)
H16: at (4.835, -0.487, -1.003)
H17: at (2.630, -2.084, -2.529)
H18: at (1.065, 0.532, -1.200)
H19: at (-0.478, 2.004, -0.589)
H20: at (-2.388, 2.626, 0.817)
H21: at (-4.278, 1.805, 2.095)
H22: at (-4.397, 0.236, 2.612)
H23: at (-2.720, -1.431, 2.131)
H24: at (-0.799, -2.052, 0.732)